Calculated positions (Å), displacements from the relaxed shape (Å), forces (eV/Å, ±0.009) and work on the way back, half of force times distance (eV), distorted molecules. Atoms in the order of the SMILES, hydrogens last

# FC(F)(F)/C=C\c1cccc(OC(F)(F)F)c1

23
positions, displacements, forces, work
F 0.96 1.79 -1.45 0.02 0.01 0.01 -0.28 0.10 -0.01 0.00
C 1.52 2.54 -0.50 0.01 0.02 0.01 -0.47 0.35 -0.29 0.00
F 0.53 3.25 0.12 0.01 0.06 0.01 0.70 -0.64 -0.32 0.02
F 2.29 3.44 -1.12 0.03 0.00 0.00 -0.04 -0.02 0.18 0.00
C 2.34 1.71 0.42 -0.01 -0.02 -0.02 0.80 0.40 0.82 0.02
C 2.10 0.48 0.90 -0.01 -0.02 0.00 0.46 0.38 0.02 0.01
C 0.97 -0.41 0.67 0.00 -0.01 0.02 0.18 -0.04 -0.13 0.00
C 1.21 -1.77 0.58 -0.01 0.00 -0.03 0.78 -0.97 0.43 0.01
C 0.19 -2.70 0.39 0.01 -0.02 0.00 -0.44 1.26 -0.15 0.01
C -1.12 -2.26 0.23 0.00 -0.04 0.00 1.46 2.30 0.45 0.05
C -1.34 -0.88 0.30 0.01 -0.03 0.00 -0.80 0.14 0.05 0.01
O -2.71 -0.41 0.22 -0.04 -0.01 0.01 1.64 -0.54 0.60 0.03
C -3.10 0.00 -1.01 -0.02 0.00 0.00 1.43 -0.52 1.16 0.01
F -2.38 1.03 -1.42 0.00 -0.01 0.04 0.24 0.49 -0.51 0.01
F -4.33 0.32 -0.92 0.02 -0.04 -0.01 -2.33 1.05 0.12 0.04
F -3.00 -0.96 -1.89 -0.02 0.01 0.03 0.47 -0.91 -1.25 0.03
C -0.32 0.05 0.54 0.02 -0.01 0.02 -1.67 -1.11 -0.64 0.02
H 3.28 2.20 0.75 0.04 -0.05 0.00 -0.66 -0.19 -0.28 0.01
H 2.88 0.10 1.54 0.00 0.02 0.00 0.01 -0.15 -0.03 0.00
H 2.24 -2.13 0.72 0.01 0.01 -0.02 -0.52 0.14 -0.14 0.00
H 0.36 -3.73 0.35 -0.03 0.01 0.00 0.49 -1.11 -0.01 0.01
H -1.93 -2.89 0.10 0.02 0.00 0.03 -1.45 -1.29 -0.30 0.02
H -0.60 1.07 0.55 -0.02 -0.04 -0.04 0.02 0.89 0.23 0.02

Sum of the work: 0.33 eV. Energy above the relaxed shape: 0.33 eV

# CS(=O)(=O)CO[SiH2]Cl

15
positions, displacements, forces, work
C 0.46 -1.94 -0.74 -0.06 0.02 -0.10 4.61 3.34 2.94 0.25
S -0.52 -0.93 0.56 -0.03 0.19 0.02 3.47 -12.78 0.42 1.26
O -1.51 -0.50 -0.28 0.10 0.04 -0.12 -4.59 3.14 -1.38 0.08
O -0.68 -2.00 1.64 0.01 -0.03 -0.04 -0.25 4.10 -2.17 0.02
C 0.52 0.24 1.07 0.00 -0.03 0.01 5.76 -0.45 -0.66 0.00
O 0.67 1.13 0.08 -0.04 -0.02 0.08 0.86 2.00 -1.72 0.11
Si -0.43 2.12 -0.61 0.04 0.01 0.02 -0.96 -0.02 2.64 -0.01
Cl 0.39 3.89 -1.00 -0.04 -0.02 -0.02 0.49 0.67 -0.06 0.02
H 0.92 -1.21 -1.49 0.11 0.04 -0.08 -1.24 -1.17 0.58 0.11
H -0.13 -2.72 -1.05 -0.02 0.02 0.01 -1.40 -1.33 -0.90 0.00
H 1.41 -2.33 -0.17 0.03 0.05 -0.03 -1.94 0.42 -1.02 0.00
H 1.61 -0.12 1.44 0.13 -0.02 0.03 -2.69 0.14 -0.91 0.19
H 0.04 0.53 1.87 0.08 -0.17 -0.02 -2.25 2.53 4.67 0.35
H -0.92 1.61 -1.79 0.01 0.00 0.13 -0.52 -0.73 -1.84 0.12
H -1.55 2.26 0.42 -0.02 -0.05 0.06 0.67 0.14 -0.60 0.03

Sum of the work: 2.54 eV. Energy above the relaxed shape: 2.55 eV